Bond strengths, calculated (gas phase, 298.15 K, some bonds left out, from a machine-learned potential, ±1.8 kJ/mol)

C=CC1CCO1:

bond	radicals formed	bond dissociation enthalpy (kJ/mol)
C-H	[CH]=CC1CCO1 + hydrogen atom ([H])	466.6
C-H	C=[C]C1CCO1 + hydrogen atom ([H])	455.4
C-H	C=CC1[CH]CO1 + hydrogen atom ([H])	427.5
C-C	vinyl radical ([CH]=C) + [CH]1CCO1	411.8
C-H	C=CC1C[CH]O1 + hydrogen atom ([H])	399.4
C-H	C=C[C]1CCO1 + hydrogen atom ([H])	333.9

CC=COOC:

bond	radicals formed	bond dissociation enthalpy (kJ/mol)
C-H	C[C]=COOC + hydrogen atom ([H])	463.3
C-C	methyl radical ([CH3]) + [CH]=COOC	431.6
C-H	[CH2]C=COOC + hydrogen atom ([H])	360.2
C-O	[CH]=CC + CO[O]	338.3
C-O	CC=CO[O] + methyl radical ([CH3])	281.3
O-O	CC=C[O] + methoxy radical (C[O])	50.4

O=CCC=NO:

bond	radicals formed	bond dissociation enthalpy (kJ/mol)
C-H	O=CC[C]=NO + hydrogen atom ([H])	440.9
C-H	O=[C]CC=NO + hydrogen atom ([H])	376.7
C-C	[CH2]C=O + [CH]=NO	375.2
O-H	[O]N=CCC=O + hydrogen atom ([H])	354.9
C-H	O=C[CH]C=NO + hydrogen atom ([H])	346.7
C-C	formyl radical ([CH]=O) + [CH2]C=NO	287.3
N-O	[N]=CCC=O + hydroxyl radical ([OH])	263.0

O=CC1CC(O)OC1=O:

bond	radicals formed	bond dissociation enthalpy (kJ/mol)
O-H	[O]C1CC(C=O)C(=O)O1 + hydrogen atom ([H])	451.7
C-O	O=CC1C[CH]OC1=O + hydroxyl radical ([OH])	425.1
C-H	O=CC1[CH]C(O)OC1=O + hydrogen atom ([H])	424.9
C-H	O=CC1C[C](O)OC1=O + hydrogen atom ([H])	412.8
C-H	O=[C]C1CC(O)OC1=O + hydrogen atom ([H])	386.6
C-H	O=C[C]1CC(O)OC1=O + hydrogen atom ([H])	372.5
C-C	formyl radical ([CH]=O) + O=C1[CH]CC(O)O1	325.1

C1=CCC=CC1:

bond	radicals formed	bond dissociation enthalpy (kJ/mol)
C-H	[C]1=CCC=CC1 + hydrogen atom ([H])	459.3
C-H	[CH]1C=CCC=C1 + hydrogen atom ([H])	316.4

C#CCC(=O)C=CCO:

bond	radicals formed	bond dissociation enthalpy (kJ/mol)
C-H	[C]#CCC(=O)C=CCO + hydrogen atom ([H])	559.1
C-C	[C]#C + [CH2]C(=O)C=CCO	493.5
C-H	C#CCC(=O)[C]=CCO + hydrogen atom ([H])	459.8
C-H	C#CCC(=O)C=[C]CO + hydrogen atom ([H])	446.9
O-H	C#CCC(=O)C=CC[O] + hydrogen atom ([H])	442.2
C-C	[CH]=CC(=O)CC#C + [CH2]O	412.3
C-C	C#CC[C]=O + [CH]=CCO	408.8
C-H	C#C[CH]C(=O)C=CCO + hydrogen atom ([H])	350.9
C-O	C#CCC(=O)C=C[CH2] + hydroxyl radical ([OH])	317.9
C-C	C#C[CH2] + O=[C]C=CCO	297.9
C-H	C#CCC(=O)C=C[CH]O + hydrogen atom ([H])	280.5